# Conformers, calculated (isolated molecules, atoms numbered as in the SMILES, hydrogens last, ±0.4 kJ/mol)

## c1cnc2c(c1)[C@H]1CCCC[C@@H]1SC2

conformer: shape | ΔE (kJ/mol)
1: C5 on C7 equatorial; S13 on C12 equatorial | 0.00
2: differs in other angles | 21.56
3: differs in other angles | 25.36
4: differs in other angles | 28.07
5: differs in other angles | 28.57

## c1cnc2c(c1)[C@H]1CCCCC[C@H]1CC2

1: differs in other angles | 0.00
2: differs in other angles | 6.07
3: differs in other angles | 11.09
4: differs in other angles | 12.39
5: differs in other angles | 17.37

## c1cnc2c(c1)[C@H]1CCCCC[C@@H]1CC2

1: differs in other angles | 0.00
2: differs in other angles | 3.01
3: differs in other angles | 7.08
4: differs in other angles | 8.77
5: differs in other angles | 12.77

## c1cnc2c(c1)[C@H]1CCN[C@H]1CC2

1: differs in other angles | 0.00
2: differs in other angles | 3.64
3: differs in other angles | 3.87